# Computed reaction enthalpies from bond strengths (isolated molecules, 298.15 K, bond dissociation enthalpies in kcal/mol, from a machine-learned potential, ±0.5 kcal/mol)

O=[N+]([O-])CCCCCF + methane (C) → nitromethane (C[N+](=O)[O-]) + CCCCCF: ΔH 5.1 kcal/mol
  broken: N-C in O=[N+]([O-])CCCCCF 62.3, C-H in methane (C) 104.7
  formed: N-C in nitromethane (C[N+](=O)[O-]) 60.5, C-H in CCCCCF 101.4

CC(C)(C)CC(=O)Br + chlorine (ClCl) → chloromethane (CCl) + CC(C)(Cl)CC(=O)Br: ΔH -22.1 kcal/mol
  broken: C-C in CC(C)(C)CC(=O)Br 86.2, Cl-Cl in chlorine (ClCl) 57.8
  formed: C-Cl in chloromethane (CCl) 83.6, C-Cl in CC(C)(Cl)CC(=O)Br 82.5